A distorted molecule: computed positions (pm) and forces (nN, ±0.014); atoms in the order of the SMILES, hydrogens last

# C=C[C@H]1C=C(Oc2ccccc2)C1

Energy above the relaxed shape: 94 zJ

{"atoms": ["C", "C", "C", "C", "C", "O", "C", "C", "C", "C", "C", "C", "C", "H", "H", "H", "H", "H", "H", "H", "H", "H", "H", "H", "H"],
 "positions": [[-197.7, 63.1, 419.0], [-105.1, 42.1, 325.6], [-119.4, -54.2, 212.8], [-87.5, 0.2, 73.9], [16.7, -83.1, 59.8], [112.3, -108.3, -32.2], [105.1, -36.2, -150.3], [218.3, 33.7, -189.2], [217.3, 102.6, -310.0], [104.0, 101.4, -390.4], [-8.7, 30.4, -350.1], [-8.7, -39.3, -229.7], [-0.4, -163.7, 191.9], [-182.4, 134.5, 498.7], [-291.4, 8.9, 417.9], [-12.0, 98.0, 328.3], [-214.5, -107.3, 219.9], [-132.7, 77.3, 13.6], [305.2, 33.2, -125.1], [305.2, 157.3, -340.9], [103.3, 155.2, -484.2], [-96.8, 28.5, -412.6], [-95.1, -95.5, -197.7], [-23.0, -256.8, 188.9], [84.8, -135.1, 262.1]],
 "forces": [[-0.079, -0.006, 0.067], [0.362, -0.256, -0.074], [-0.249, -1.646, -0.251], [0.49, -0.558, 0.579], [-0.41, -2.104, 0.969], [-0.045, 0.1, -0.117], [0.056, 0.0, 0.014], [-0.012, 0.03, -0.023], [0.063, 0.004, 0.032], [-0.055, 0.022, -0.069], [0.002, -0.045, 0.077], [0.004, 0.052, -0.063], [4.064, 15.151, 0.306], [-0.007, -0.001, -0.038], [0.012, 0.007, 0.0], [-0.014, 0.006, 0.008], [-0.271, 0.251, -0.01], [0.161, 0.109, 0.13], [-0.005, -0.006, -0.004], [-0.005, -0.002, -0.006], [0.009, -0.01, 0.022], [-0.006, 0.002, -0.013], [-0.004, -0.005, 0.005], [-2.429, -9.646, -0.355], [-1.631, -1.446, -1.18]]}

Bond to hydrogen, length, relaxed length, force on H away from its neighbour:
C1–H14 108.1 108.1 -0.030
C1–H15 108.3 108.3 -0.014
C2–H16 108.6 108.6 -0.009
C3–H17 109.2 109.2 0.113
C4–H18 107.8 107.8 -0.062
C8–H19 108.0 108.0 -0.006
C9–H20 108.0 108.0 -0.003
C10–H21 108.1 108.1 -0.024
C11–H22 108.0 108.0 0.012
C12–H23 107.9 107.9 0.007
C13–H24 95.9 108.9 9.953
C13–H25 114.0 108.9 -2.308